Conformers, computed (isolated molecules, atoms numbered as in the SMILES, hydrogens last, ±0.1 kcal/mol)

**NC(=O)[C@H]1C[C@@H]2C[C@H](C(=O)O)N[C@@H]2C1**

conformer: shape, ΔE (kcal/mol)
1: H15-N1-C2-O3 4°; N1-C2-C4-C5 116°; C7-C8-C9-O10 41°; C8-C9-O11-H24 9°; hydrogen bond O11-H···N12 1.91 Å, 0.00
2: H15-N1-C2-O3 -2°; N1-C2-C4-C5 121°; C7-C8-C9-O10 86°; C8-C9-O11-H24 -6°; hydrogen bond O11-H···N12 1.96 Å, 0.27
3: H15-N1-C2-O3 -176°; N1-C2-C4-C5 124°; C7-C8-C9-O10 -87°; C8-C9-O11-H24 -177°, 1.51
4: H15-N1-C2-O3 -1°; N1-C2-C4-C5 129°; C7-C8-C9-O10 -124°; C8-C9-O11-H24 177°, 1.52

**NC(=O)[C@H]1C[C@H]2C[C@@H](COC3CCC3)C[C@@H]2CO1**

1: H19-N1-C2-O3 2°; N1-C2-C4-C5 -120°; C7-C8-C9-O10 64°; C8-C9-O10-C11 -178°; C9-O10-C11-C12 177°; C2 on C4 equatorial; C7 on C6 equatorial; C15 on C16 equatorial, 0.00
2: H19-N1-C2-O3 1°; N1-C2-C4-C5 -121°; C7-C8-C9-O10 62°; C8-C9-O10-C11 177°; C9-O10-C11-C12 -178°; C2 on C4 equatorial; C7 on C6 equatorial; C15 on C16 equatorial, 0.03
3: H19-N1-C2-O3 177°; N1-C2-C4-C5 -121°; C7-C8-C9-O10 -175°; C8-C9-O10-C11 -179°; C9-O10-C11-C12 -73°; C2 on C4 equatorial; C7 on C6 equatorial; C15 on C16 equatorial, 0.34
4: H19-N1-C2-O3 3°; N1-C2-C4-C5 -121°; C7-C8-C9-O10 -176°; C8-C9-O10-C11 179°; C9-O10-C11-C12 -74°; C2 on C4 equatorial; C7 on C6 equatorial; C15 on C16 equatorial, 0.37
5: H19-N1-C2-O3 177°; N1-C2-C4-C5 -121°; C7-C8-C9-O10 -60°; C8-C9-O10-C11 175°; C9-O10-C11-C12 -72°; C2 on C4 equatorial; C7 on C6 equatorial; C15 on C16 equatorial, 0.61

**NC(=O)[C@H]1C[C@H]2C[C@@](NCO)(OC3(F)CC3)C[C@@H](Br)[C@]21Br**

1: H22-N1-C2-O3 -12°; N1-C2-C4-C5 138°; C7-C8-N9-C10 180°; C8-N9-C10-O11 -67°; N9-C10-O11-H33 58°; hydrogen bond O11-H···O12 2.15 Å, 0.00
2: H22-N1-C2-O3 -162°; N1-C2-C4-C5 156°; C7-C8-N9-C10 178°; C8-N9-C10-O11 96°; N9-C10-O11-H33 -167°, 2.89
3: H22-N1-C2-O3 8°; N1-C2-C4-C5 -160°; C7-C8-N9-C10 72°; C8-N9-C10-O11 80°; N9-C10-O11-H33 -56°; hydrogen bond O11-H···O12 2.09 Å, 4.31
4: H22-N1-C2-O3 7°; N1-C2-C4-C5 -161°; C7-C8-N9-C10 179°; C8-N9-C10-O11 96°; N9-C10-O11-H33 38°, 4.34
5: H22-N1-C2-O3 166°; N1-C2-C4-C5 -160°; C7-C8-N9-C10 57°; C8-N9-C10-O11 68°; N9-C10-O11-H33 -48°; hydrogen bond O11-H···O12 2.08 Å, 4.50

**NC(=O)[C@H]1C[C@@H]2C[C@](NCO)(OC3(F)CC3)C[C@H](Br)[C@]21Br**

1: H22-N1-C2-O3 -9°; N1-C2-C4-C5 -178°; C7-C8-N9-C10 -172°; C8-N9-C10-O11 74°; N9-C10-O11-H33 -55°; C5 on C6 equatorial; N9 on C8 axial; O12 on C8 equatorial; Br19 on C18 equatorial; Br21 on C20 axial; C4 on C20 equatorial; hydrogen bond O11-H···O12 2.05 Å, 0.00
2: H22-N1-C2-O3 -166°; N1-C2-C4-C5 -178°; C7-C8-N9-C10 -65°; C8-N9-C10-O11 172°; N9-C10-O11-H33 -55°; C5 on C6 equatorial; N9 on C8 axial; O12 on C8 equatorial; Br19 on C18 equatorial; Br21 on C20 axial; C4 on C20 equatorial, 1.39
3: H22-N1-C2-O3 -8°; N1-C2-C4-C5 -180°; C7-C8-N9-C10 -69°; C8-N9-C10-O11 168°; N9-C10-O11-H33 -52°; C5 on C6 equatorial; N9 on C8 axial; O12 on C8 equatorial; Br19 on C18 equatorial; Br21 on C20 axial; C4 on C20 equatorial, 2.25
4: H22-N1-C2-O3 -6°; N1-C2-C4-C5 -171°; C7-C8-N9-C10 -57°; C8-N9-C10-O11 97°; N9-C10-O11-H33 -173°; C5 on C6 equatorial; N9 on C8 axial; O12 on C8 equatorial; Br19 on C18 equatorial; Br21 on C20 axial; C4 on C20 equatorial, 2.27
5: H22-N1-C2-O3 -6°; N1-C2-C4-C5 126°; C7-C8-N9-C10 -47°; C8-N9-C10-O11 80°; N9-C10-O11-H33 147°; C5 on C6 equatorial; N9 on C8 axial; O12 on C8 equatorial; Br19 on C18 equatorial; Br21 on C20 axial; C4 on C20 equatorial, 4.51